**Computed geometry and vibrations (isolated molecules, Å, at the energy minimum)**

C=CC/C(O)=C/C(N)=O, C6H9NO2:

18
C6H9NO2
C -1.7518 1.4525 0.0619
H -3.6791 1.7948 0.6047
H 1.4623 -2.9597 -0.8899
H 1.3893 -3.4408 0.8928
O -1.6201 2.5371 -0.5230
H 1.5323 -1.1086 1.5483
H -0.8426 -0.4724 0.6446
C 1.6573 -0.2498 -0.4768
H 1.7606 -0.6338 -1.4941
H -3.0643 0.2540 1.1083
H -0.0627 2.3762 -1.0684
C 0.5041 0.7087 -0.4641
C 1.5419 -1.3774 0.4979
H 2.5555 0.3382 -0.2749
N -2.9198 1.1438 0.6743
O 0.7654 1.8326 -1.1251
C 1.4584 -2.6597 0.1497
C -0.6866 0.4642 0.1336

Harmonic vibrations (cm^-1): 56, 74, 89, 127, 152, 188, 280, 386, 407, 447, 505, 546, 582, 632, 723, 755, 796, 918, 928, 940, 945, 976, 1003, 1026, 1092, 1139, 1194, 1252, 1297, 1325, 1361, 1432, 1457, 1476, 1493, 1623, 1686, 1698, 1708, 3039, 3081, 3144, 3158, 3221, 3224, 3238, 3620, 3762
Zero-point energy: 91.8 kcal/mol
Entropy at 298.15 K (vibrations below 60 cm^-1 counted as 60): 411.0 J/(mol K)
Rotational constants (GHz): 2.961, 0.928, 0.726

C=CC/C(O)=C\C(N)=O, C6H9NO2:

18
C6H9NO2
H -1.7770 0.8239 -3.0370
H -1.6879 0.6194 -0.6415
H 1.3189 -1.5929 3.3840
C -0.7115 1.0175 -3.0337
H 1.0523 1.2024 -1.9228
C -0.1283 -0.6891 -0.0917
H -0.2461 1.2557 -3.9790
H -0.3412 1.3945 0.1970
C -0.0118 0.9959 -1.8984
O 0.1919 1.1174 2.2384
H 0.6079 -2.0427 1.2910
H 1.1763 -0.0557 4.1630
N 0.9726 -0.6539 3.3844
C 0.4785 -0.0709 2.2532
H -0.4073 -1.2870 -1.8669
C 0.3309 -1.0096 1.1283
C -0.5982 0.6590 -0.5599
O -0.2200 -1.6840 -1.0083

Harmonic vibrations (cm^-1): 42, 54, 88, 127, 177, 194, 257, 318, 403, 435, 484, 502, 554, 577, 656, 702, 757, 847, 865, 924, 950, 970, 990, 1030, 1087, 1123, 1209, 1254, 1286, 1308, 1326, 1360, 1456, 1457, 1489, 1625, 1685, 1712, 1753, 3037, 3138, 3140, 3159, 3181, 3236, 3614, 3755, 3755
Zero-point energy: 91.6 kcal/mol
Entropy at 298.15 K (vibrations below 60 cm^-1 counted as 60): 415.3 J/(mol K)
Rotational constants (GHz): 3.658, 0.856, 0.719